Reaction energies (calculated, isolated molecules, 298.15 K, ±0.4 to 1.2 kcal/mol)

reaction	reaction enthalpy (kcal/mol)	Gibbs energy of reaction (kcal/mol)	log10 K
N#CC1CCC(S)CC1 + ClCl -> N#CC1CCC(S)C(Cl)C1 + Cl	-30.3	-29.5	21.6
N#CC1CCC(S)CC1 + O -> NC(=O)C1CCC(S)CC1	-16.7	-6.0	4.4
COC(=O)C=CC(C=O)C=O + ClCl -> COC(=O)C=CC(Cl)(C=O)C=O + Cl	-25.5	-25.3	18.5
COC(=O)C=CC(C=O)C=O + O -> CO + O=CC(C=O)C=CC(=O)O	5.4	4.0	-2.9
COC(=O)c1cccc(C(=O)CNC(C)=O)c1 + O[N+](=O)[O-] -> COC(=O)c1cc(C(=O)CNC(C)=O)cc([N+](=O)[O-])c1 + O	-27.6	-26.1	19.1
COC(=O)c1cccc(C(=O)CNC(C)=O)c1 + [H][H] -> COC(=O)c1cccc(C(O)CNC(C)=O)c1	-14.7	-4.9	3.6
NCC1NC1Cl -> NCC1=CN1 + Cl	51.8	39.9	-29.2
NCC1NC1Cl + ClCl -> NCC1(Cl)NC1Cl + Cl	-30.2	-29.8	21.8
Cc1ccc(N2CC2)cc1 + ClCl -> ClCc1ccc(N2CC2)cc1 + Cl	-27.9	-27.0	19.8
Cc1ccc(N2CC2)cc1 + ClCl -> Cc1ccc(N2CC2Cl)cc1 + Cl	-29.6	-29.1	21.3
Nc1ccc(NC(=S)NCCO)cc1 + ClCl -> Nc1ccc(NC(=S)NCC(O)Cl)cc1 + Cl	-36.2	-35.0	25.6
Nc1ccc(NC(=S)NCCO)cc1 + O[N+](=O)[O-] -> Nc1ccc(NC(=S)NCCO)c([N+](=O)[O-])c1 + O	-26.2	-25.0	18.3
C(#Cc1nccs1)C=Nc1ccccc1OCc1cccnc1 + ClCl -> Clc1cccc(N=CC#Cc2nccs2)c1OCc1cccnc1 + Cl	-25.9	-25.9	19.0
C(#Cc1nccs1)C=Nc1ccccc1OCc1cccnc1 + ClCl -> ClC(Oc1ccccc1N=CC#Cc1nccs1)c1cccnc1 + Cl	-30.5	-30.1	22.1